Effects of one substituent, computed (isolated molecules, 298.15 K, ±0.5 kcal/mol)

Bond dissociation enthalpy:

substituent: molecule | product | bond dissociation enthalpy (kcal/mol)
acetyl: CCOC(=O)C(O)C(C)=O | CCOC(=O)[C](O)C(C)=O + [H] | 77.4
phenyl: CCOC(=O)C(O)c1ccccc1 | CCOC(=O)[C](O)c1ccccc1 + [H] | 77.8
carbamoyl: CCOC(=O)C(O)C(N)=O | CCOC(=O)[C](O)C(N)=O + [H] | 77.8
methoxycarbonyl: CCOC(=O)C(O)C(=O)OC | CCOC(=O)[C](O)C(=O)OC + [H] | 81.9
mercapto: CCOC(=O)C(O)S | CCOC(=O)[C](O)S + [H] | 82.5
methylthio: CCOC(=O)C(O)SC | CCOC(=O)[C](O)SC + [H] | 83.9
benzyl: CCOC(=O)C(O)Cc1ccccc1 | CCOC(=O)[C](O)Cc1ccccc1 + [H] | 84.0
H: CCOC(=O)CO | CCOC(=O)[CH]O + [H] | 84.8
tert-butyl: CCOC(=O)C(O)C(C)(C)C | CCOC(=O)[C](O)C(C)(C)C + [H] | 85.6
methoxy: CCOC(=O)C(O)OC | CCOC(=O)[C](O)OC + [H] | 85.7
methylsulfonyl: CCOC(=O)C(O)S(C)(=O)=O | CCOC(=O)[C](O)S(C)(=O)=O + [H] | 90.7
fluoro: CCOC(=O)C(O)F | CCOC(=O)[C](O)F + [H] | 93.6

substituent: molecule | product | bond dissociation enthalpy (kcal/mol)
amino: NCC(N)CN | NC[C](N)CN + [H] | 88.9
4-methylphenyl: Cc1ccc(CC(N)CN)cc1 | Cc1ccc(C[C](N)CN)cc1 + [H] | 89.8
fluoro: NCC(N)CF | NC[C](N)CF + [H] | 90.0
H: CC(N)CN | C[C](N)CN + [H] | 90.3
tert-butyl: CC(C)(C)CC(N)CN | CC(C)(C)C[C](N)CN + [H] | 90.6
carbamoyl: NCC(N)CC(N)=O | NC[C](N)CC(N)=O + [H] | 90.6
ethynyl: C#CCC(N)CN | C#CC[C](N)CN + [H] | 90.8
benzyl: NCC(N)CCc1ccccc1 | NC[C](N)CCc1ccccc1 + [H] | 91.0
acetyl: CC(=O)CC(N)CN | CC(=O)C[C](N)CN + [H] | 91.0
cyclobutyl: NCC(N)CC1CCC1 | NC[C](N)CC1CCC1 + [H] | 91.6
phenyl: NCC(N)Cc1ccccc1 | NC[C](N)Cc1ccccc1 + [H] | 91.7
carboxy: NCC(N)CC(=O)O | NC[C](N)CC(=O)O + [H] | 92.8

Proton affinity:

substituent: molecule | product | proton affinity (kcal/mol)
H: CC(=O)C(=O)CCCO | CC(=O)C(=[OH+])CCCO | 206.2
2-furyl: O=C(CCCO)C(=O)Cc1ccco1 | O=C(Cc1ccco1)C(=[OH+])CCCO | 206.7
methyl: CCC(=O)C(=O)CCCO | CCC(=O)C(=[OH+])CCCO | 207.1
propynyl: CC#CCC(=O)C(=O)CCCO | CC#CCC(=O)C(=[OH+])CCCO | 208.3
phenyl: O=C(CCCO)C(=O)Cc1ccccc1 | O=C(Cc1ccccc1)C(=[OH+])CCCO | 208.8
formyl: O=CCC(=O)C(=O)CCCO | O=CCC(=O)C(=[OH+])CCCO | 209.2